Electron affinities of radicals, computed (isolated molecules, 298.15 K, ±2 kJ/mol)

radical: anion, electron affinity (kJ/mol)
- COCNC(=O)O[CH]C(=O)OC: COCNC(=O)O[CH-]C(=O)OC, 175
- COC[N]C(=O)OCC(=O)OC: COC[N-]C(=O)OCC(=O)OC, 297